# (CaS)16 clusters by shape (machine-learned potential, ±0.4 kcal/mol), calculated

shape	neighbours per atom	length × width × height (Å)	energy above the lowest of the shapes tried (kcal/mol)
stack of 4 rings of 8 atoms	3.5	8.3 × 6.8 × 6.7	90.5
hollow cage	3.0	9.1 × 8.4 × 8.4	160.5
block of 2 × 4 × 4 atoms	4.0	8.4 × 8.4 × 3.0	0.0

Lowest (Å):
atom,x,y,z
Ca,0.207,0.334,0.327
S,-0.068,0.109,2.954
Ca,0.118,0.229,5.688
S,0.027,0.212,8.388
S,-0.055,2.962,0.097
Ca,0.047,2.914,2.905
S,-0.053,2.946,5.652
Ca,0.128,2.912,8.369
Ca,0.141,5.694,0.215
S,-0.044,5.661,2.931
Ca,0.051,5.693,5.679
S,-0.053,5.646,8.486
S,0.055,8.393,0.195
Ca,0.144,8.377,2.895
S,-0.044,8.500,5.629
Ca,0.229,8.272,8.257
S,2.795,0.198,0.202
Ca,2.702,0.218,2.901
S,2.888,0.101,5.634
Ca,2.616,0.331,8.261
Ca,2.714,2.899,0.218
S,2.893,2.934,2.934
Ca,2.793,2.908,5.681
S,2.898,2.957,8.488
S,2.911,5.632,0.099
Ca,2.803,5.683,2.905
S,2.897,5.655,5.652
Ca,2.717,5.691,8.368
Ca,2.643,8.260,0.324
S,2.914,8.490,2.951
Ca,2.725,8.372,5.684
S,2.818,8.390,8.384


# (CdSe)16 clusters by shape (±0.017 eV)

shape,neighbours per atom,length × width × height (Å),energy above the lowest of the shapes tried (eV)
hollow cage,3.0,9.0 × 8.3 × 8.3,0.00
stack of 4 rings of 8 atoms,3.5,8.4 × 6.7 × 6.7,2.76
block of 2 × 4 × 4 atoms,4.0,8.4 × 8.3 × 3.3,3.44

Lowest (Å):
atom,x,y,z
Se,0.322,-0.381,4.849
Cd,-1.990,-0.208,3.685
Cd,0.456,1.937,3.694
Se,-2.099,2.382,3.691
Cd,1.634,-1.864,3.247
Se,-3.495,-1.977,2.635
Cd,-1.674,-3.470,1.662
Se,0.685,-4.115,2.526
Se,2.398,3.218,2.654
Se,3.987,-1.194,2.537
Cd,3.654,1.229,1.673
Cd,-2.567,2.919,1.245
Cd,1.224,3.985,0.526
Se,-1.217,4.725,0.059
Cd,-4.100,-0.714,0.506
Se,-4.522,1.804,0.052
Se,-1.432,-4.612,-0.654
Se,-4.214,-1.456,-1.976
Cd,-2.028,-2.731,-2.266
Cd,1.030,-4.071,-0.045
Cd,3.918,-1.528,-0.034
Se,3.037,-3.432,-1.479
Se,4.772,0.847,-0.635
Se,1.988,4.003,-1.953
Cd,2.984,1.678,-2.249
Cd,-0.558,3.559,-2.162
Cd,-3.447,1.014,-2.172
Se,-1.915,2.194,-3.832
Se,-0.544,-2.272,-4.285
Cd,-0.244,0.303,-4.187
Cd,1.805,-2.029,-3.213
Se,2.348,0.273,-4.277


# (MgS)12 clusters by shape (±0.017 eV)

| shape | neighbours per atom | length × width × height (Å) | energy above the lowest of the shapes tried (eV) |
| --- | --- | --- | --- |
| block of 2 × 2 × 6 atoms | 3.7 | 12.0 × 2.9 × 2.9 | 0.66 |
| stack of 4 rings of 6 atoms | 3.5 | 7.5 × 5.3 × 4.6 | 0.00 |
| hollow cage | 3.0 | 6.6 × 6.6 × 6.6 | 0.09 |
| block of 2 × 3 × 4 atoms | 3.8 | 7.6 × 5.3 × 2.9 | 0.23 |
| stack of 3 rings of 8 atoms | 3.3 | 6.1 × 6.1 × 5.1 | 1.31 |
| stack of 2 rings of 12 atoms | 3.0 | 8.8 × 8.8 × 2.9 | 3.49 |

Lowest (Å):
Mg (2.06, 0.01, 0.27); S (1.25, 2.20, 0.01); Mg (-1.04, 1.78, 0.27); S (-2.53, -0.01, 0.01); Mg (-1.02, -1.79, 0.27); S (1.27, -2.19, 0.01); S (2.66, 0.01, 2.58); Mg (1.14, 2.00, 2.49); S (-1.34, 2.30, 2.58); Mg (-2.29, -0.01, 2.50); S (-1.32, -2.31, 2.59); Mg (1.16, -1.98, 2.50); Mg (2.29, 0.01, 5.01); S (1.32, 2.31, 4.92); Mg (-1.15, 1.99, 5.01); S (-2.65, -0.01, 4.92); Mg (-1.14, -1.99, 5.01); S (1.34, -2.29, 4.93); S (2.53, 0.02, 7.49); Mg (1.03, 1.80, 7.24); S (-1.27, 2.19, 7.50); Mg (-2.06, -0.00, 7.24); S (-1.25, -2.19, 7.50); Mg (1.04, -1.77, 7.24)


# (NaCl)10 clusters by shape (±1.7 kJ/mol)

shape: hollow cage, stack of 2 rings of 10 atoms, block of 2 × 2 × 5 atoms
neighbours per atom: 3.0, 3.0, 3.6
length × width × height (Å): 7.7 × 7.3 × 5.6, 8.4 × 8.1 × 2.9, 10.6 × 2.9 × 2.9
energy above the lowest of the shapes tried (kJ/mol): 70, 103, 0

Lowest (Å):
20
Na10Cl10
Na      0.175      0.169      0.235
Cl     -0.094     -0.085      2.830
Na      0.075      0.086      5.464
Cl     -0.113     -0.074      8.097
Na      0.138      0.187     10.694
Cl     -0.025      2.771      0.140
Na      0.066      2.661      2.795
Cl     -0.089      2.801      5.459
Na      0.045      2.672      8.128
Cl     -0.053      2.787     10.783
Cl      2.774     -0.044      0.151
Na      2.652      0.061      2.805
Cl      2.788     -0.088      5.471
Na      2.634      0.071      8.136
Cl      2.737     -0.034     10.791
Na      2.575      2.557      0.246
Cl      2.814      2.807      2.844
Na      2.625      2.626      5.468
Cl      2.795      2.815      8.095
Na      2.547      2.566     10.691